Distorted molecules, calculated positions (Å), relaxed positions (Å), forces (eV/Å, ±0.009) and work on the way back, half of force times distance (eV). Atoms in the order of the SMILES, hydrogens last

CSCO[SiH2][Si](C)(C)C:

25
positions, relaxed positions, forces, work
C -2.400 -0.523 -1.791 -2.372 -0.470 -1.731 4.133 0.054 3.113 0.153
S -1.484 1.085 -2.021 -1.578 1.106 -2.095 -0.354 -1.841 -1.255 0.044
C -2.202 1.991 -0.744 -2.147 2.028 -0.654 2.311 2.284 1.160 0.158
O -1.665 1.581 0.586 -1.625 1.570 0.565 -1.912 1.052 -1.848 -0.025
Si -0.062 1.535 0.832 0.009 1.588 0.874 2.415 -0.720 1.841 0.105
Si 1.228 -0.570 0.490 1.151 -0.433 0.575 -2.328 2.962 5.177 0.513
C 2.836 -0.308 1.346 2.840 -0.177 1.351 -10.823 20.493 -4.957 1.308
C 1.477 -0.920 -1.148 1.376 -0.942 -1.211 0.544 -7.784 1.184 0.021
C 0.169 -1.776 1.529 0.244 -1.787 1.504 1.085 -2.772 -9.869 0.179
H -2.045 -1.212 -2.523 -2.061 -1.175 -2.498 -0.081 -0.411 -0.548 -0.014
H -2.108 -0.921 -0.714 -2.058 -0.837 -0.758 -0.588 0.687 -2.196 0.062
H -3.391 -0.310 -1.789 -3.455 -0.369 -1.758 -2.938 0.355 -0.378 0.078
H -1.902 3.089 -1.135 -1.861 3.064 -0.847 -0.569 -2.003 1.678 0.255
H -3.253 1.940 -0.660 -3.232 1.959 -0.594 -1.078 -0.181 -0.008 -0.013
H 0.112 1.915 2.405 0.108 1.942 2.309 -0.247 -0.432 -1.747 0.079
H 0.655 2.560 0.058 0.618 2.694 0.089 -0.139 0.486 -0.154 0.033
H 3.320 -0.911 1.562 3.419 -1.101 1.315 13.931 -18.505 5.290 1.794
H 2.849 0.221 2.364 2.759 0.128 2.395 -0.935 -0.174 -1.311 0.030
H 3.550 0.463 0.723 3.407 0.590 0.822 -1.806 -1.812 1.129 0.070
H 2.138 -1.842 -1.272 2.037 -1.811 -1.265 -0.487 1.285 -0.033 0.044
H 1.675 -0.238 -1.759 1.818 -0.140 -1.801 2.576 5.969 -4.749 0.576
H 0.571 -1.229 -1.530 0.427 -1.209 -1.675 -2.367 -1.083 -0.752 0.214
H 0.219 -1.562 2.444 0.134 -1.536 2.559 -0.118 1.436 7.314 0.444
H 0.766 -2.681 1.239 0.794 -2.728 1.435 -0.396 0.085 1.017 0.092
H -0.787 -2.007 1.019 -0.754 -1.954 1.097 0.171 0.568 0.903 0.053

Sum of the work: 6.254 eV. Energy above the relaxed shape: 6.003 eV

CS(=O)(=O)/N=C/C=C\C#N:

16
positions, relaxed positions, forces, work
C -1.711 2.083 -1.579 -1.688 2.130 -1.629 -1.069 0.966 -0.986 0.035
S -1.527 0.903 -0.311 -1.592 0.917 -0.365 -4.222 -3.718 -4.232 0.225
O -2.441 -0.262 -0.691 -2.389 -0.209 -0.734 2.983 3.051 1.320 0.130
O -1.748 1.549 0.908 -1.777 1.546 0.904 0.423 0.711 2.294 -0.012
N 0.047 0.471 -0.636 0.033 0.493 -0.517 1.619 -2.462 2.947 0.137
C 0.464 -0.453 0.266 0.423 -0.420 0.292 -1.918 2.377 -1.486 0.059
C 1.826 -0.887 0.293 1.808 -0.857 0.236 0.434 2.415 -4.020 0.147
C 2.291 -1.827 1.065 2.317 -1.806 1.040 2.847 -2.318 1.448 -0.005
C 1.490 -2.518 2.067 1.543 -2.477 2.037 7.893 6.591 -10.595 0.503
N 0.935 -2.979 2.853 0.933 -3.031 2.852 -7.281 -6.118 10.135 0.161
H -1.058 2.918 -1.393 -1.002 2.936 -1.391 0.468 0.202 0.195 0.015
H -1.458 1.650 -2.558 -1.441 1.663 -2.577 -0.261 0.029 0.490 -0.007
H -2.756 2.523 -1.578 -2.717 2.484 -1.629 1.113 -0.994 0.126 0.038
H -0.246 -0.833 1.013 -0.238 -0.890 1.022 0.292 0.003 -0.146 0.000
H 2.457 -0.404 -0.574 2.438 -0.380 -0.501 -1.006 -1.029 2.076 0.073
H 3.416 -2.106 0.962 3.352 -2.101 0.960 -2.318 0.295 0.432 0.074

Sum of the work: 1.575 eV. Energy above the relaxed shape: 1.571 eV

O=C1[C@H](C2CCC2)CC[C@@H]1[SiH3]:

27
positions, relaxed positions, forces, work
O -1.387 -0.728 -2.067 -1.391 -0.810 -1.959 2.788 -1.465 4.786 0.313
C -0.655 -1.103 -1.024 -0.646 -1.094 -1.051 -1.649 -0.090 -11.288 0.145
C -0.883 -0.732 0.262 -0.786 -0.595 0.386 2.443 5.216 4.987 0.785
C -1.342 0.698 0.366 -1.288 0.833 0.446 6.267 4.023 4.044 0.603
C -0.491 2.110 -0.062 -0.439 1.987 -0.138 5.592 -5.971 -7.382 0.793
C -0.813 2.980 1.012 -0.970 2.878 1.007 -3.789 -0.749 2.538 0.329
C -1.108 1.621 1.907 -1.305 1.590 1.791 -6.674 0.675 -3.580 0.855
C 0.529 -0.779 1.060 0.570 -0.911 1.016 -7.309 -11.458 -6.446 0.748
C 0.965 -2.268 0.215 1.024 -2.191 0.301 8.077 15.401 -4.998 0.616
C 0.608 -1.934 -1.328 0.580 -1.979 -1.156 -4.577 -5.018 5.363 0.638
Si 1.904 -1.277 -2.206 1.886 -1.115 -2.207 -5.067 9.256 -2.833 0.797
H -1.453 -1.342 0.844 -1.537 -1.253 0.841 -2.061 -1.907 1.123 0.000
H -2.187 1.069 0.091 -2.278 0.870 -0.011 -5.929 0.756 -1.743 0.283
H 0.711 1.778 -0.212 0.630 1.802 -0.022 -2.536 0.832 1.549 0.260
H -0.463 2.196 -1.270 -0.639 2.285 -1.164 -1.274 1.092 2.507 0.294
H -0.142 3.727 1.429 -0.281 3.586 1.462 -0.022 -0.140 -0.325 0.006
H -1.885 3.385 0.789 -1.877 3.403 0.709 1.934 -0.125 0.745 -0.023
H -0.419 1.186 2.495 -0.463 1.289 2.416 2.502 -0.984 2.019 -0.185
H -2.247 1.573 2.338 -2.217 1.564 2.383 3.081 0.423 -0.291 0.038
H 0.402 -0.951 1.989 0.518 -1.035 2.096 -0.876 -1.153 6.354 0.338
H 1.035 -0.071 0.845 1.276 -0.104 0.810 6.785 8.617 -2.886 0.726
H 0.685 -3.000 0.603 0.505 -3.053 0.725 -4.988 -11.364 5.782 1.103
H 2.083 -2.142 0.396 2.093 -2.370 0.411 -1.038 -0.956 -0.462 0.100
H 0.247 -2.990 -1.693 0.317 -2.897 -1.684 0.487 2.026 0.000 0.111
H 3.043 -1.710 -2.233 3.110 -1.943 -2.198 7.606 -3.775 -0.068 0.693
H 1.405 -0.762 -3.601 1.406 -0.938 -3.586 0.525 -0.930 0.998 0.090
H 2.153 0.311 -1.587 2.205 0.203 -1.619 -0.299 -2.236 -0.493 0.121

Sum of the work: 10.575 eV. Energy above the relaxed shape: 10.531 eV

CC(=O)CCC(=C=O)[Si](C)(C)C:

28
positions, relaxed positions, forces, work
C -2.490 1.902 -1.697 -2.479 1.940 -1.632 0.984 2.746 2.522 0.140
C -2.068 0.745 -0.834 -2.080 0.721 -0.847 0.113 -0.894 -7.809 0.061
O -2.034 0.674 0.299 -2.096 0.708 0.366 -0.178 0.632 7.451 0.266
C -1.662 -0.464 -1.638 -1.668 -0.494 -1.645 -0.254 -1.374 -0.385 0.023
C -0.849 -1.485 -0.860 -0.866 -1.509 -0.841 -0.516 -0.553 0.008 0.011
C 0.588 -1.089 -0.587 0.564 -1.062 -0.550 -6.762 2.337 6.138 0.226
C 1.449 -1.386 -1.361 1.514 -1.380 -1.395 8.992 -2.755 -7.036 0.404
O 2.372 -1.677 -2.075 2.391 -1.650 -2.115 -2.009 0.595 1.298 -0.037
Si 1.142 -0.286 1.031 1.170 -0.187 0.993 1.751 2.463 -1.865 0.182
C 0.159 -0.814 2.408 0.187 -0.832 2.437 1.436 -3.135 2.253 0.081
C 1.050 1.646 0.903 1.008 1.669 0.878 -2.246 -0.834 -2.319 0.067
C 2.982 -0.653 1.180 2.982 -0.605 1.183 0.666 4.823 0.640 0.117
H -2.963 2.672 -1.011 -2.967 2.662 -0.984 0.330 -0.806 -0.903 -0.009
H -1.551 2.395 -2.059 -1.580 2.386 -2.062 -0.689 -0.524 0.096 0.012
H -3.119 1.709 -2.517 -3.132 1.670 -2.462 -0.671 -0.634 -0.929 -0.009
H -2.601 -0.936 -1.980 -2.598 -0.947 -2.008 0.133 0.119 0.226 -0.004
H -1.148 -0.259 -2.547 -1.119 -0.174 -2.535 0.421 0.722 -0.805 0.032
H -0.834 -2.469 -1.355 -0.852 -2.455 -1.383 -0.201 0.444 -0.098 0.006
H -1.384 -1.641 0.063 -1.374 -1.689 0.105 0.074 -0.145 0.542 0.015
H 0.272 -1.963 2.513 0.273 -1.915 2.527 -0.243 1.638 -0.121 0.038
H 0.527 -0.418 3.371 0.551 -0.387 3.364 0.113 -0.012 -0.429 0.003
H -0.852 -0.612 2.391 -0.866 -0.573 2.329 -2.176 0.511 -0.395 0.037
H 1.495 2.053 -0.049 1.525 2.053 -0.003 -0.054 -0.484 1.068 0.024
H -0.068 1.909 0.793 -0.036 1.978 0.833 1.631 -0.246 0.484 0.027
H 1.443 2.123 1.762 1.459 2.135 1.757 0.455 0.553 0.799 0.005
H 3.177 -1.631 1.289 3.132 -1.678 1.306 0.840 -3.601 0.449 0.070
H 3.580 -0.271 0.295 3.566 -0.282 0.319 -0.868 -0.411 0.840 0.018
H 3.452 -0.075 2.104 3.393 -0.104 2.062 -1.072 -1.175 -1.723 0.085

Sum of the work: 1.891 eV. Energy above the relaxed shape: 1.824 eV